Electron affinities of radicals, computed (isolated molecules, 298.15 K, ±2 kJ/mol)

radical: anion; electron affinity (kJ/mol)
- COP(=O)(OC)Oc1ccc([NH])o1: COP(=O)(OC)Oc1ccc([NH-])o1; 147
- COc1ccc(-c2ccc([CH]C#N)o2)cc1: COc1ccc(-c2ccc([CH-]C#N)o2)cc1; 183
- COc1ccc(C([O])=O)o1: COc1ccc(C(=O)[O-])o1; 347